Reaction energies, calculated (gas phase, 298.15 K, ±0.03 eV):

reaction	type	ΔH (eV)	Gibbs energy of reaction (eV)	log10 K
CC(=O)OC(CC1CCC1)B(O)O + C ⇌ CC + O=COC(CC1CCC1)B(O)O	exchange of groups with methane	0.408	0.390	-6.6
CC(=O)OC(CC1CCC1)B(O)O + O ⇌ CC(=O)O + OB(O)C(O)CC1CCC1	hydrolysis of the C(=O)-O bond	0.142	0.056	-1.0
CC(=O)OC(CC1CCC1)C(C)(C)C + [H][H] ⇌ CCC(C)CC(OC(C)=O)C(C)(C)C	opening of the four-membered ring with hydrogen	-1.488	-1.171	19.8
CC(=O)OC(CC1CCC1)C(C)(C)C + O ⇌ CC(=O)O + CC(C)(C)C(O)CC1CCC1	hydrolysis of the C(=O)-O bond	0.211	0.143	-2.4
CC(=O)OC(CC1CCC1)C1CC1 + [H][H] ⇌ CCC(C)CC(OC(C)=O)C1CC1	opening of the four-membered ring with hydrogen	-1.504	-1.185	20.0
CC(=O)OC(CC1CCC1)C1CC1 + ClCl ⇌ O=C(CCl)OC(CC1CCC1)C1CC1 + Cl	chlorination of a saturated carbon	-1.008	-0.965	16.3
CC(=O)OC(CC=O)C(C)(C)C + NO ⇌ CC(=O)OC(CC=NO)C(C)(C)C + O	oxime formation	-0.586	-0.515	8.7
CC(=O)OC(CC=O)C(C)(C)C + C ⇌ C=O + CCC(OC(C)=O)C(C)(C)C	exchange of groups with methane	0.432	0.380	-6.4
CC(=O)OC(CCF)C(F)F + ClCl ⇌ CC(=O)OC(C(F)F)C(Cl)CF + Cl	chlorination of a saturated carbon	-1.126	-1.071	18.1
CC(=O)OC(CCF)C(F)F + C ⇌ CC(=O)OC(C)C(F)F + CCF	exchange of groups with methane	0.080	-0.015	0.3
CC(=O)OC(CCN)N(C)C + O ⇌ CC(=O)O + CN(C)C(O)CCN	hydrolysis of the C(=O)-O bond	0.065	0.028	-0.5
CC(=O)OC(CCN)N(C)C + ClCl ⇌ CC(=O)OC(C(Cl)CN)N(C)C + Cl	chlorination of a saturated carbon	-1.296	-1.261	21.3